Computed forces (±9 meV/Å), one bond to hydrogen stretched or pressed. Atoms in the order of the SMILES, hydrogens last

molecule	bond	relaxed length (Å)	length (Å)	force on H, away from its neighbour (meV/Å)	energy above the relaxed shape (meV)
OCCN1CC1	C2–H8	1.096	1.315	-3675	500
CP(C)COC(=S)C[S@](C)=O	C3–H16	1.088	0.958	6440	372